A distorted molecule: computed positions (Å) and forces (eV/Å, ±0.009); atoms in the order of the SMILES, hydrogens last

# CC(C)C1=C[C@@H](CCl)C1

Energy above the relaxed shape: 0.150 eV

{"atoms": ["C", "C", "C", "C", "C", "C", "C", "Cl", "C", "H", "H", "H", "H", "H", "H", "H", "H", "H", "H", "H", "H", "H"],
 "positions": [[0.746, 0.865, 2.344], [-0.256, -0.044, 1.635], [-1.649, 0.584, 1.642], [0.187, -0.312, 0.238], [0.533, -1.405, -0.458], [0.838, -0.637, -1.731], [-0.057, -0.965, -2.898], [0.21, 0.18, -4.25], [0.439, 0.637, -0.923], [0.438, 1.046, 3.375], [1.741, 0.423, 2.355], [0.809, 1.83, 1.839], [-0.298, -1.001, 2.161], [-1.978, 0.778, 2.663], [-1.642, 1.533, 1.105], [-2.378, -0.069, 1.164], [0.59, -2.457, -0.211], [1.882, -0.651, -2.044], [0.12, -1.88, -3.259], [-1.105, -0.884, -2.62], [-0.433, 1.158, -1.318], [1.247, 1.354, -0.779]],
 "forces": [[0.0, 0.0, 0.047], [-0.025, 0.015, -0.032], [0.009, 0.0, 0.011], [0.008, 0.007, 0.02], [-0.003, -0.024, 0.014], [-0.031, 0.066, -0.001], [-0.672, 3.277, 1.358], [-0.002, 0.026, -0.019], [0.036, -0.004, 0.004], [0.006, 0.0, -0.027], [0.002, -0.001, 0.002], [-0.002, 0.006, -0.006], [0.004, -0.013, 0.004], [0.004, -0.001, -0.001], [0.004, 0.005, -0.002], [-0.009, -0.008, -0.006], [-0.004, 0.003, 0.004], [0.003, 0.002, 0.0], [0.697, -3.419, -1.401], [-0.011, 0.066, 0.035], [-0.011, -0.001, -0.004], [-0.005, -0.001, 0.001]]}